Enthalpies of homolysis, computed (isolated molecules, 298.15 K, machine-learned potential, ±0.5 kcal/mol)

CSc1c(O)ccc2onc(S(N)(=O)=O)c12

{"bond": "C-S", "radicals_formed": "[CH3] + NS(=O)(=O)c1noc2ccc(O)c([S])c12", "enthalpy_of_homolysis_kcal_per_mol": 64.6}
{"bond": "N-S", "radicals_formed": "CSc1c(O)ccc2onc([S](=O)=O)c12 + [NH2]", "enthalpy_of_homolysis_kcal_per_mol": 81.1}
{"bond": "C-S", "radicals_formed": "CSc1c(O)ccc2on[c]c12 + N[S](=O)=O", "enthalpy_of_homolysis_kcal_per_mol": 85.6}
{"bond": "O-H", "radicals_formed": "CSc1c([O])ccc2onc(S(N)(=O)=O)c12 + [H]", "enthalpy_of_homolysis_kcal_per_mol": 89.3}
{"bond": "C-S", "radicals_formed": "C[S] + NS(=O)(=O)c1noc2ccc(O)[c]c12", "enthalpy_of_homolysis_kcal_per_mol": 92.7}
{"bond": "C-H", "radicals_formed": "[CH2]Sc1c(O)ccc2onc(S(N)(=O)=O)c12 + [H]", "enthalpy_of_homolysis_kcal_per_mol": 97.0}
{"bond": "N-H", "radicals_formed": "CSc1c(O)ccc2onc(S([NH])(=O)=O)c12 + [H]", "enthalpy_of_homolysis_kcal_per_mol": 108.8}
{"bond": "C-H", "radicals_formed": "CSc1c(O)[c]cc2onc(S(N)(=O)=O)c12 + [H]", "enthalpy_of_homolysis_kcal_per_mol": 115.0}
{"bond": "C-H", "radicals_formed": "CSc1c(O)c[c]c2onc(S(N)(=O)=O)c12 + [H]", "enthalpy_of_homolysis_kcal_per_mol": 115.8}
{"bond": "C-O", "radicals_formed": "CSc1[c]ccc2onc(S(N)(=O)=O)c12 + [OH]", "enthalpy_of_homolysis_kcal_per_mol": 116.3}

COC(=O)CC(C)=O

{"bond": "C-C", "radicals_formed": "[CH2]C(=O)OC + C[C]=O", "enthalpy_of_homolysis_kcal_per_mol": 78.0}
{"bond": "C-C", "radicals_formed": "COC(=O)C[C]=O + [CH3]", "enthalpy_of_homolysis_kcal_per_mol": 85.3}
{"bond": "C-C", "radicals_formed": "CO[C]=O + [CH2]C(C)=O", "enthalpy_of_homolysis_kcal_per_mol": 86.1}
{"bond": "C-O", "radicals_formed": "[CH3] + CC(=O)CC([O])=O", "enthalpy_of_homolysis_kcal_per_mol": 88.6}
{"bond": "C-H", "radicals_formed": "COC(=O)[CH]C(C)=O + [H]", "enthalpy_of_homolysis_kcal_per_mol": 92.1}
{"bond": "C-H", "radicals_formed": "[CH2]C(=O)CC(=O)OC + [H]", "enthalpy_of_homolysis_kcal_per_mol": 96.1}
{"bond": "C-H", "radicals_formed": "[CH2]OC(=O)CC(C)=O + [H]", "enthalpy_of_homolysis_kcal_per_mol": 99.8}
{"bond": "C-O", "radicals_formed": "C[O] + CC(=O)C[C]=O", "enthalpy_of_homolysis_kcal_per_mol": 100.0}